**Effects of one substituent (calculated, isolated molecules, 298.15 K, ±0.6 kcal/mol)**

**Bond dissociation enthalpy**

| substituent | molecule | product | bond dissociation enthalpy (kcal/mol) |
| --- | --- | --- | --- |
| formyl | O=CCNS(=O)(=O)c1cccc(C2CC2)c1 | [NH]CC=O + O=[S](=O)c1cccc(C2CC2)c1 | 73.7 |
| acetoxy | CC(=O)OCNS(=O)(=O)c1cccc(C2CC2)c1 | CC(=O)OC[NH] + O=[S](=O)c1cccc(C2CC2)c1 | 78.3 |
| aminomethyl | NCCNS(=O)(=O)c1cccc(C2CC2)c1 | [NH]CCN + O=[S](=O)c1cccc(C2CC2)c1 | 75.7 |
| hydroxymethyl | O=S(=O)(NCCO)c1cccc(C2CC2)c1 | O=[S](=O)c1cccc(C2CC2)c1 + [NH]CCO | 73.6 |
| vinyl | C=CCNS(=O)(=O)c1cccc(C2CC2)c1 | C=CC[NH] + O=[S](=O)c1cccc(C2CC2)c1 | 73.8 |
| bromo | O=S(=O)(NCBr)c1cccc(C2CC2)c1 | O=[S](=O)c1cccc(C2CC2)c1 + [NH]CBr | 74.9 |
| amino | NCNS(=O)(=O)c1cccc(C2CC2)c1 | [NH]CN + O=[S](=O)c1cccc(C2CC2)c1 | 72.8 |
| tert-butyl | CC(C)(C)CNS(=O)(=O)c1cccc(C2CC2)c1 | CC(C)(C)C[NH] + O=[S](=O)c1cccc(C2CC2)c1 | 74.4 |
| ethyl | CCCNS(=O)(=O)c1cccc(C2CC2)c1 | CCC[NH] + O=[S](=O)c1cccc(C2CC2)c1 | 73.9 |
| acetyl | CC(=O)CNS(=O)(=O)c1cccc(C2CC2)c1 | CC(=O)C[NH] + O=[S](=O)c1cccc(C2CC2)c1 | 74.6 |
| methylthio | CSCNS(=O)(=O)c1cccc(C2CC2)c1 | CSC[NH] + O=[S](=O)c1cccc(C2CC2)c1 | 73.9 |
| carboxy | O=C(O)CNS(=O)(=O)c1cccc(C2CC2)c1 | [NH]CC(=O)O + O=[S](=O)c1cccc(C2CC2)c1 | 73.2 |
| mercapto | O=S(=O)(NCS)c1cccc(C2CC2)c1 | O=[S](=O)c1cccc(C2CC2)c1 + [NH]CS | 71.7 |
| fluoro | O=S(=O)(NCF)c1cccc(C2CC2)c1 | O=[S](=O)c1cccc(C2CC2)c1 + [NH]CF | 73.1 |
| methoxy | COCNS(=O)(=O)c1cccc(C2CC2)c1 | COC[NH] + O=[S](=O)c1cccc(C2CC2)c1 | 74.4 |
| ethynyl | C#CCNS(=O)(=O)c1cccc(C2CC2)c1 | C#CC[NH] + O=[S](=O)c1cccc(C2CC2)c1 | 73.6 |
| hydroxy | O=S(=O)(NCO)c1cccc(C2CC2)c1 | O=[S](=O)c1cccc(C2CC2)c1 + [NH]CO | 75.6 |
| cyclopropyl | O=S(=O)(NCC1CC1)c1cccc(C2CC2)c1 | O=[S](=O)c1cccc(C2CC2)c1 + [NH]CC1CC1 | 73.9 |
| carbamoyl | NC(=O)CNS(=O)(=O)c1cccc(C2CC2)c1 | [NH]CC(N)=O + O=[S](=O)c1cccc(C2CC2)c1 | 72.4 |
| methyl | CCNS(=O)(=O)c1cccc(C2CC2)c1 | CC[NH] + O=[S](=O)c1cccc(C2CC2)c1 | 74.5 |

**Deprotonation enthalpy**

| substituent | molecule | product | deprotonation enthalpy (kcal/mol) |
| --- | --- | --- | --- |
| isopropyl | CC(C)CS(=O)(=O)NCCc1ccccc1 | CC(C)[CH-]S(=O)(=O)NCCc1ccccc1 | 365.6 |
| cyano | N#CCS(=O)(=O)NCCc1ccccc1 | N#C[CH-]S(=O)(=O)NCCc1ccccc1 | 338.3 |
| tert-butyl | CC(C)(C)CS(=O)(=O)NCCc1ccccc1 | CC(C)(C)[CH-]S(=O)(=O)NCCc1ccccc1 | 366.7 |
| methoxy | COCS(=O)(=O)NCCc1ccccc1 | CO[CH-]S(=O)(=O)NCCc1ccccc1 | 367.8 |
| aminomethyl | NCCS(=O)(=O)NCCc1ccccc1 | NC[CH-]S(=O)(=O)NCCc1ccccc1 | 366.5 |
| mercapto | O=S(=O)(CS)NCCc1ccccc1 | O=S(=O)([CH-]S)NCCc1ccccc1 | 355.4 |
| ethyl | CCCS(=O)(=O)NCCc1ccccc1 | CC[CH-]S(=O)(=O)NCCc1ccccc1 | 368.5 |
| nitro | O=[N+]([O-])CS(=O)(=O)NCCc1ccccc1 | O=[N+]([O-])[CH-]S(=O)(=O)NCCc1ccccc1 | 330.2 |
| amino | NCS(=O)(=O)NCCc1ccccc1 | N[CH-]S(=O)(=O)NCCc1ccccc1 | 370.4 |
| carboxy | O=C(O)CS(=O)(=O)NCCc1ccccc1 | O=C(O)[CH-]S(=O)(=O)NCCc1ccccc1 | 337.0 |
| methylthio | CSCS(=O)(=O)NCCc1ccccc1 | CS[CH-]S(=O)(=O)NCCc1ccccc1 | 355.8 |
| hydroxymethyl | O=S(=O)(CCO)NCCc1ccccc1 | O=S(=O)([CH-]CO)NCCc1ccccc1 | 363.1 |
| bromo | O=S(=O)(CBr)NCCc1ccccc1 | O=S(=O)([CH-]Br)NCCc1ccccc1 | 356.1 |
| H | CS(=O)(=O)NCCc1ccccc1 | [CH2-]S(=O)(=O)NCCc1ccccc1 | 365.6 |
| acetyl | CC(=O)CS(=O)(=O)NCCc1ccccc1 | CC(=O)[CH-]S(=O)(=O)NCCc1ccccc1 | 341.0 |
| ethynyl | C#CCS(=O)(=O)NCCc1ccccc1 | C#C[CH-]S(=O)(=O)NCCc1ccccc1 | 349.0 |
| formyl | O=CCS(=O)(=O)NCCc1ccccc1 | O=C[CH-]S(=O)(=O)NCCc1ccccc1 | 335.2 |
| cyclopropyl | O=S(=O)(CC1CC1)NCCc1ccccc1 | O=S(=O)([CH-]C1CC1)NCCc1ccccc1 | 367.4 |
| methyl | CCS(=O)(=O)NCCc1ccccc1 | C[CH-]S(=O)(=O)NCCc1ccccc1 | 368.4 |
| dimethylamino | CN(C)CS(=O)(=O)NCCc1ccccc1 | CN(C)[CH-]S(=O)(=O)NCCc1ccccc1 | 366.1 |

| substituent | molecule | product | deprotonation enthalpy (kcal/mol) |
| --- | --- | --- | --- |
| carboxy | CC(CC(=O)O)CC(=O)O | CC([CH-]C(=O)O)CC(=O)O | 362.2 |
| nitro | CC(CC(=O)O)C[N+](=O)[O-] | CC([CH-][N+](=O)[O-])CC(=O)O | 338.4 |
| methylsulfonyl | CC(CC(=O)O)CS(C)(=O)=O | CC([CH-]S(C)(=O)=O)CC(=O)O | 357.1 |
| carbamoyl | CC(CC(N)=O)CC(=O)O | CC([CH-]C(N)=O)CC(=O)O | 354.3 |
| methoxycarbonyl | COC(=O)CC(C)CC(=O)O | COC(=O)[CH-]C(C)CC(=O)O | 352.1 |
| cyano | CC(CC#N)CC(=O)O | CC([CH-]C#N)CC(=O)O | 362.0 |